## Isomers (computed, gas phase, 298.15 K)

### C7H8BNO3 (±0.2 kcal/mol)

isomer: relative enthalpy (kcal/mol)
O/N=C\c1ccc(B(O)O)cc1: 0.5
O/N=C/c1ccc(B(O)O)cc1: 0.0

### C8H9F3O3 (±0.6 kcal/mol)

CC(=O)O/C(=C\OC(F)(F)F)C1CC1: 37.7
CC(=O)C[C@@H]1COC(=O)[C@H]1C(F)(F)F: 0.0
CC(=O)O[C@@H]1C[C@H]1/C=C\OC(F)(F)F: 36.7

### C13H24N2O2 (±0.3 kcal/mol)

CC(C)[C@@H](C)[C@@]12C[C@H](NO)C[C@@H]1C[C@@H](C=O)N2: 0.2
CC(C)[C@@H](C)[C@@]12C[C@@H](NO)C[C@H]1C[C@@H](C=O)N2: 17.5
CC(C)[C@@H](C)[C@@]12C[C@H](NO)C[C@H]1C[C@@H](C=O)N2: 16.2
CC(C)[C@@H](C)[C@@]12C[C@@H](NO)C[C@@H]1C[C@@H](C=O)N2: 0.0

### C9H19N (±0.2 kcal/mol)

CC(C)C/C=N\CC(C)C: 3.4
CC(C)C/C=N/CC(C)C: 0.0

### C11H16BNO3 (±0.3 kcal/mol)

CO/C(CCc1ccccc1)=N\CB(O)O: 5.0
CO/C(CCc1ccccc1)=N/CB(O)O: 0.0

### C11H17NO5S2 (±0.8 kcal/mol)

CCSc1oc(SCC(=O)O)c(OC)c1O[C@@H](C)N: 0.0
O=C(C[C@@H]1O[C@@H](O)C[C@H]1N[C@@H]1S[C@@H]1O)[C@@H]1CCOS1: 12.0

### C8H11F3O2 (±0.2 kcal/mol)

O[C@@H]1C[C@H](OC(F)(F)F)[C@@H]2CC[C@@H]21: 1.4
O[C@@H]1C[C@@H](OC(F)(F)F)[C@H]2CC[C@H]21: 0.0
O[C@@H]1C[C@@H](OC(F)(F)F)[C@@H]2CC[C@@H]21: 0.6

### C13H24FN3O2S (±0.3 kcal/mol)

CS[C@@H]1CNC[C@@]2(F)OC[C@H]([C@@H](C)N)[C@@H](NC(C)=O)[C@@H]12: 0.0
CS[C@@H]1CNC[C@@]2(F)OC[C@H]([C@H](C)N)[C@@H](NC(C)=O)[C@H]12: 0.0
CS[C@@H]1CNC[C@@]2(F)OC[C@@H]([C@H](C)N)[C@@H](NC(C)=O)[C@H]12: 0.6
CS[C@@H]1CNC[C@@]2(F)OC[C@H]([C@@H](C)N)[C@@H](NC(C)=O)[C@H]12: 0.2